**Computed bond dissociation enthalpies (gas phase, 298.15 K, ±2 kJ/mol)**

C=C(C)C=CC1CC1CCO

| bond | radicals formed | bond dissociation enthalpy (kJ/mol) |
| --- | --- | --- |
| C-C | C=[C]C=CC1CC1CCO + [CH3] | 377.8 |
| C-C | C=[C]C + [CH]=CC1CC1CCO | 482.0 |
| C-C | [CH]=CC(=C)C + OCCC1[CH]C1 | 467.0 |
| C-C | C=C(C)C=CC1[CH]C1 + [CH2]CO | 416.3 |
| C-C | [CH2]C1CC1C=CC(=C)C + [CH2]O | 354.1 |
| C-O | [CH2]CC1CC1C=CC(=C)C + [OH] | 397.7 |
| C-H | [CH]=C(C)C=CC1CC1CCO + [H] | 472.6 |
| C-H | [CH2]C(=C)C=CC1CC1CCO + [H] | 384.6 |
| C-H | C=C(C)[C]=CC1CC1CCO + [H] | 433.1 |
| C-H | C=C(C)C=[C]C1CC1CCO + [H] | 451.5 |
| C-H | C=C(C)C=C[C]1CC1CCO + [H] | 383.4 |
| C-H | C=C(C)C=CC1[CH]C1CCO + [H] | 451.2 |
| C-H | C=C(C)C=CC1C[C]1CCO + [H] | 438.2 |
| C-H | C=C(C)C=CC1CC1[CH]CO + [H] | 405.7 |
| C-H | C=C(C)C=CC1CC1C[CH]O + [H] | 393.4 |
| O-H | C=C(C)C=CC1CC1CC[O] + [H] | 446.4 |

OCc1csc(CO)n1

| bond | radicals formed | bond dissociation enthalpy (kJ/mol) |
| --- | --- | --- |
| C-O | [OH] + [CH2]c1csc(CO)n1 | 341.7 |
| C-C | [CH2]O + OCc1n[c]cs1 | 431.3 |
| C-C | OCc1cs[c]n1 + [CH2]O | 419.6 |
| C-O | [CH2]c1nc(CO)cs1 + [OH] | 335.5 |
| O-H | [O]Cc1csc(CO)n1 + [H] | 440.5 |
| C-H | O[CH]c1csc(CO)n1 + [H] | 343.1 |
| C-H | OCc1[c]sc(CO)n1 + [H] | 498.0 |
| C-H | O[CH]c1nc(CO)cs1 + [H] | 331.1 |
| O-H | [O]Cc1nc(CO)cs1 + [H] | 442.6 |

COCCC(=O)N(C)Cc1ccc(OC)cc1

| bond | radicals formed | bond dissociation enthalpy (kJ/mol) |
| --- | --- | --- |
| C-O | [CH3] + COc1ccc(CN(C)C(=O)CC[O])cc1 | 348.0 |
| C-O | C[O] + [CH2]CC(=O)N(C)Cc1ccc(OC)cc1 | 358.4 |
| C-C | [CH2]OC + [CH2]C(=O)N(C)Cc1ccc(OC)cc1 | 349.1 |
| C-C | [CH2]COC + COc1ccc(CN(C)[C]=O)cc1 | 358.8 |
| C-N | COCC[C]=O + C[N]Cc1ccc(OC)cc1 | 385.2 |
| C-N | COCCC(=O)[N]Cc1ccc(OC)cc1 + [CH3] | 370.0 |
| C-N | C[N]C(=O)CCOC + [CH2]c1ccc(OC)cc1 | 324.8 |
| C-C | [CH2]N(C)C(=O)CCOC + COc1cc[c]cc1 | 399.8 |
| C-O | COCCC(=O)N(C)Cc1cc[c]cc1 + C[O] | 423.5 |
| C-O | COCCC(=O)N(C)Cc1ccc([O])cc1 + [CH3] | 267.2 |
| C-H | [CH2]OCCC(=O)N(C)Cc1ccc(OC)cc1 + [H] | 401.1 |
| C-H | CO[CH]CC(=O)N(C)Cc1ccc(OC)cc1 + [H] | 398.5 |
| C-H | COC[CH]C(=O)N(C)Cc1ccc(OC)cc1 + [H] | 400.2 |
| C-H | [CH2]N(Cc1ccc(OC)cc1)C(=O)CCOC + [H] | 387.0 |
| C-H | COCCC(=O)N(C)[CH]c1ccc(OC)cc1 + [H] | 361.1 |
| C-H | COCCC(=O)N(C)Cc1[c]cc(OC)cc1 + [H] | 469.8 |
| C-H | COCCC(=O)N(C)Cc1c[c]c(OC)cc1 + [H] | 470.5 |
| C-H | [CH2]Oc1ccc(CN(C)C(=O)CCOC)cc1 + [H] | 408.0 |

C=Cc1c[nH]c(C(=O)O)n1

| bond | radicals formed | bond dissociation enthalpy (kJ/mol) |
| --- | --- | --- |
| C-C | [CH]=C + O=C(O)c1n[c]c[nH]1 | 516.4 |
| C-C | C=Cc1c[nH][c]n1 + O=[C]O | 471.5 |
| C-O | C=Cc1c[nH]c([C]=O)n1 + [OH] | 470.2 |
| C-H | [CH]=Cc1c[nH]c(C(=O)O)n1 + [H] | 469.2 |
| C-H | C=[C]c1c[nH]c(C(=O)O)n1 + [H] | 449.8 |
| C-H | C=Cc1[c][nH]c(C(=O)O)n1 + [H] | 506.2 |
| N-H | C=CC1=C[N]C(C(=O)O)=N1 + [H] | 407.5 |
| O-H | C=Cc1c[nH]c(C([O])=O)n1 + [H] | 475.7 |

COc1ccc2ccc(OC(C)=O)nc2c1

| bond | radicals formed | bond dissociation enthalpy (kJ/mol) |
| --- | --- | --- |
| C-O | [CH3] + CC(=O)Oc1ccc2ccc([O])cc2n1 | 277.1 |
| C-O | C[O] + CC(=O)Oc1ccc2cc[c]cc2n1 | 432.7 |
| C-O | COc1ccc2cc[c]nc2c1 + CC([O])=O | 409.3 |
| C-O | COc1ccc2ccc([O])nc2c1 + C[C]=O | 334.5 |
| C-C | COc1ccc2ccc(O[C]=O)nc2c1 + [CH3] | 383.7 |
| C-H | [CH2]Oc1ccc2ccc(OC(C)=O)nc2c1 + [H] | 411.6 |
| C-H | COc1[c]cc2ccc(OC(C)=O)nc2c1 + [H] | 481.3 |
| C-H | COc1c[c]c2ccc(OC(C)=O)nc2c1 + [H] | 473.2 |
| C-H | COc1ccc2[c]cc(OC(C)=O)nc2c1 + [H] | 473.0 |
| C-H | COc1ccc2c[c]c(OC(C)=O)nc2c1 + [H] | 479.0 |
| C-H | [CH2]C(=O)Oc1ccc2ccc(OC)cc2n1 + [H] | 412.4 |
| C-H | COc1[c]c2nc(OC(C)=O)ccc2cc1 + [H] | 482.8 |

C=CCCCc1ccccc1

| bond | radicals formed | bond dissociation enthalpy (kJ/mol) |
| --- | --- | --- |
| C-C | [CH]=C + [CH2]CCc1ccccc1 | 421.9 |
| C-C | [CH2]C=C + [CH2]Cc1ccccc1 | 316.6 |
| C-C | [CH2]CC=C + [CH2]c1ccccc1 | 326.5 |
| C-C | [CH2]CCC=C + [c]1ccccc1 | 432.3 |
| C-H | [CH]=CCCCc1ccccc1 + [H] | 465.1 |
| C-H | C=[C]CCCc1ccccc1 + [H] | 450.0 |
| C-H | C=C[CH]CCc1ccccc1 + [H] | 359.2 |
| C-H | C=CC[CH]Cc1ccccc1 + [H] | 416.3 |
| C-H | C=CCC[CH]c1ccccc1 + [H] | 370.2 |
| C-H | C=CCCCc1[c]cccc1 + [H] | 469.7 |
| C-H | C=CCCCc1c[c]ccc1 + [H] | 470.2 |
| C-H | C=CCCCc1cc[c]cc1 + [H] | 472.2 |